Enthalpies of isomers, calculated (gas phase, 298.15 K)

C10H16N4O3 (±1.1 kJ/mol)

| isomer | ΔH relative to the lowest isomer listed (kJ/mol) |
| --- | --- |
| O=C(Nc1ncon1)[C@@H]1NCCC[C@H]1CCO | 1 |
| O=C(Nc1ncon1)[C@@H]1NCCC[C@@H]1CCO | 0 |

C14H13NOS (±1.1 kJ/mol)

| isomer | ΔH relative to the lowest isomer listed (kJ/mol) |
| --- | --- |
| O=C(CCc1ccccc1)/N=C\c1cccs1 | 6 |
| O=C(CCc1ccccc1)/N=C/c1cccs1 | 0 |

C8H11NO2 (±0.9 kJ/mol)

| isomer | ΔH relative to the lowest isomer listed (kJ/mol) |
| --- | --- |
| C#CC/C(COC(C)=O)=N/C | 0 |
| C#CC/C(COC(C)=O)=N\C | 1 |

C11H17N3O2S2 (±1.2 kJ/mol)

| isomer | ΔH relative to the lowest isomer listed (kJ/mol) |
| --- | --- |
| NS(=O)(=O)[C@@H]1CC[C@@H](CCCc2cncnc2)S1 | 0 |
| NS(=O)(=O)[C@@H]1CC[C@H](CCCc2cncnc2)S1 | 0 |

C13H26N2S (±1.1 kJ/mol)

| isomer | ΔH relative to the lowest isomer listed (kJ/mol) |
| --- | --- |
| CC(C)(C)[C@@H]1C[C@H]2SCC[C@@H](CN)C[C@@H]2N1 | 10 |
| CC(C)(C)[C@@H]1C[C@@H]2SCC[C@@H](CN)C[C@H]2N1 | 3 |
| CC(C)(C)[C@@H]1C[C@@H]2SCC[C@@H](CN)C[C@@H]2N1 | 4 |
| CC(C)(C)[C@@H]1C[C@@H]2SCC[C@H](CN)C[C@@H]2N1 | 0 |

C5H9N3O2 (±1.9 kJ/mol)

| isomer | ΔH relative to the lowest isomer listed (kJ/mol) |
| --- | --- |
| N#CC[C@@H](CN)C[N+](=O)[O-] | 296 |
| CN(C)[C@@H](C#N)C[N+](=O)[O-] | 358 |
| N#CC[C@@H](N)C(=O)NCO | 0 |
| N#C[C@@H](N)C(=O)NCCO | 41 |
| N#CCOC(=O)NCCN | 24 |
| CO[C@@H](N)C(=O)NCC#N | 66 |
| COCNC(=O)[C@@H](N)C#N | 75 |
| CN(C)C[C@@H](C#N)[N+](=O)[O-] | 379 |
| N#CCNC(=O)NCCO | 16 |
| N#CCOC(=O)[C@@H](N)CN | 61 |
| N#CCNC(=O)OCCN | 24 |
| N#CCNC(=O)[C@@H](N)CO | 28 |

C6H11NO3 (±0.8 kJ/mol)

| isomer | ΔH relative to the lowest isomer listed (kJ/mol) |
| --- | --- |
| CC(=O)N[C@@H]1C[C@@H](O)CO1 | 14 |
| CC(=O)N[C@@H]1C[C@H](O)CO1 | 0 |

C4H7ClO3 (±0.8 kJ/mol)

| isomer | ΔH relative to the lowest isomer listed (kJ/mol) |
| --- | --- |
| O=CC[C@@H](O)[C@H](O)Cl | 2 |
| O=CC[C@@H](O)[C@@H](O)Cl | 0 |